# Bond lengths and angles, computed (gas phase, atoms numbered as in the SMILES, hydrogens last)

## CN[C@@H]1CCCC[C@H]1[Si](C)(C)C

bond: length (Å)
C1-N2: 1.455
N2-C3: 1.461
C3-C4: 1.530
C4-C5: 1.525
C5-C6: 1.522
C6-C7: 1.526
C7-C8: 1.535
C8-Si9: 1.897
Si9-C10: 1.869
Si9-C11: 1.871
Si9-C12: 1.877
C8-C3: 1.532

angle: value (degrees)
C1-N2-C3: 114.5
N2-C3-C4: 114.4
N2-C3-C8: 109.2
C4-C3-C8: 111.2
C3-C4-C5: 111.5
C4-C5-C6: 110.8
C5-C6-C7: 111.0
C6-C7-C8: 112.2
C7-C8-Si9: 112.8
C7-C8-C3: 110.2
Si9-C8-C3: 111.7
C8-Si9-C10: 112.2
C8-Si9-C11: 110.0
C8-Si9-C12: 108.4

## CC(=O)N(C)Cc1ccc(Cl)cc1

bond: length (Å)
C1-C2: 1.510
C2=O3: 1.222
C2-N4: 1.366
N4-C5: 1.449
N4-C6: 1.457
C6-C7: 1.508
C7:C8: 1.392
C8:C9: 1.392
C9:C10: 1.386
C10-Cl11: 1.732
C10:C12: 1.390
C12:C13: 1.388
C13:C7: 1.397

angle: value (degrees)
C1-C2-O3: 121.1
C1-C2-N4: 117.0
O3-C2-N4: 121.9
C2-N4-C5: 123.2
C2-N4-C6: 118.2
C5-N4-C6: 116.2
N4-C6-C7: 112.5
C6-C7-C8: 121.1
C6-C7-C13: 120.0
C8-C7-C13: 118.9
C7-C8-C9: 121.1
C8-C9-C10: 118.9
C9-C10-Cl11: 119.4
C9-C10-C12: 121.2